Computed electron affinities of radicals (isolated molecules, 298.15 K, ±2 kJ/mol)

radical,anion,electron affinity (kJ/mol)
[C]#Cc1ccc(C(F)(F)F)o1,[C-]#Cc1ccc(C(F)(F)F)o1,344.6
[C]#Cc1ccc(C=O)o1,[C-]#Cc1ccc(C=O)o1,350.8